Conformers of NC/C=C/C=C/C=C/C=O, computed (gas phase, atoms numbered as in the SMILES, hydrogens last, ±0.1 kcal/mol)

conformer: shape | energy above the lowest (kcal/mol)
1: H11-N1-C2-C3 -67°; N1-C2-C3-C4 125°; C3-C4-C5-C6 -180°; C5-C6-C7-C8 180°; C7-C8-C9-O10 180° | 0.00
2: H11-N1-C2-C3 -69°; N1-C2-C3-C4 -6°; C3-C4-C5-C6 180°; C5-C6-C7-C8 -180°; C7-C8-C9-O10 -180° | 0.04
3: H11-N1-C2-C3 -59°; N1-C2-C3-C4 0°; C3-C4-C5-C6 -180°; C5-C6-C7-C8 -180°; C7-C8-C9-O10 -180° | 0.10
4: H11-N1-C2-C3 -64°; N1-C2-C3-C4 -116°; C3-C4-C5-C6 180°; C5-C6-C7-C8 -180°; C7-C8-C9-O10 -180° | 0.18
5: H11-N1-C2-C3 -179°; N1-C2-C3-C4 -123°; C3-C4-C5-C6 -180°; C5-C6-C7-C8 -180°; C7-C8-C9-O10 -180° | 1.62